**Tautomeric equilibria, computed (isolated molecules, 298.15 K, machine-learned potential, ±0.03 eV)**

tautomer A	tautomer B	ΔH (A to B) (eV)	ΔG (A to B) (eV)
NC(C(=O)O)C(=O)OCCc1ccccc1	N=C(C(=O)O)C(O)OCCc1ccccc1	0.835	0.848
NC(C(=O)O)C(=O)OCCc1ccccc1	NC(C(=O)OCCc1ccccc1)=C(O)O	0.258	0.293
NC(C(=O)O)C(=O)OCCc1ccccc1	NC(C(=O)O)=C(O)OCCc1ccccc1	0.366	0.413
NC(C(=O)O)C(=O)OCCc1ccccc1	N=C(C(=O)OCCc1ccccc1)C(O)O	0.915	0.883